Computed enthalpies of isomers (isolated molecules, 298.15 K):

C13H14F3N5O2 (±0.3 kcal/mol):

{"isomer": "CNc1cn[nH]c1C[C@@H](C(=O)O)[C@H](c1ncccn1)C(F)(F)F", "relative_enthalpy_kcal_per_mol": 0.5}
{"isomer": "CNc1cn[nH]c1C[C@@H](C(=O)O)[C@@H](c1ncccn1)C(F)(F)F", "relative_enthalpy_kcal_per_mol": 0.0}

C8H10O3 (±0.5 kcal/mol):

{"isomer": "COC[C@@H](C=O)c1ccco1", "relative_enthalpy_kcal_per_mol": 10.7}
{"isomer": "C#CC[C@@H](CC=O)CC(=O)O", "relative_enthalpy_kcal_per_mol": 4.4}
{"isomer": "CO[C@@H](C=O)Cc1ccco1", "relative_enthalpy_kcal_per_mol": 9.5}
{"isomer": "O=C[C@@H](CCO)c1ccco1", "relative_enthalpy_kcal_per_mol": 0.0}
{"isomer": "C#C[C@@H](CC=O)COC(C)=O", "relative_enthalpy_kcal_per_mol": 13.4}
{"isomer": "C#CC[C@@H](CC=O)OC(C)=O", "relative_enthalpy_kcal_per_mol": 11.4}
{"isomer": "CC#CC[C@@H](C=O)OC(C)=O", "relative_enthalpy_kcal_per_mol": 10.5}
{"isomer": "CC#CC[C@@H](CC=O)C(=O)O", "relative_enthalpy_kcal_per_mol": 1.3}

C14H15F3 (±0.3 kcal/mol):

{"isomer": "C=C(/C=C/c1ccc(C(F)(F)F)cc1)C(C)C", "relative_enthalpy_kcal_per_mol": 0.0}
{"isomer": "C=C(/C=C\\c1ccc(C(F)(F)F)cc1)C(C)C", "relative_enthalpy_kcal_per_mol": 4.4}

C9H17N7 (±0.7 kcal/mol):

{"isomer": "NNC[C@@H](NN)[C@H]1CCc2cnnnc2C1", "relative_enthalpy_kcal_per_mol": 63.1}
{"isomer": "CNC[C@@H]1NC[C@@H](N)c2ncnc(NN)c21", "relative_enthalpy_kcal_per_mol": 0.0}

C8H9F2N5O4 (±0.3 kcal/mol):

{"isomer": "CCO[C@@H](O)c1nnn(C(F)(F)[C@@H](C#N)C(=O)O)n1", "relative_enthalpy_kcal_per_mol": 0.0}
{"isomer": "CCO[C@@H](O)c1nnn(C(F)(F)[C@H](C#N)C(=O)O)n1", "relative_enthalpy_kcal_per_mol": 0.4}

C16H22N4O (±0.9 kcal/mol):

{"isomer": "C[C@@H](c1[nH]nnc1COc1cccnc1)C1CCCCC1", "relative_enthalpy_kcal_per_mol": 1.4}
{"isomer": "c1cc(CCC[C@@H]2CCN[C@@H]3OCC[C@H]23)c2[nH]nnc2c1", "relative_enthalpy_kcal_per_mol": 0.0}
{"isomer": "C[C@@H](c1nncc2ccncc12)N1CCCC[C@@H](CO)C1", "relative_enthalpy_kcal_per_mol": 11.6}

C15H15F3N2OS (±0.3 kcal/mol):

{"isomer": "N#C[C@@H]1S[C@@H]2c3cccnc3C[C@H]2CCC[C@H]1OC(F)(F)F", "relative_enthalpy_kcal_per_mol": 0.0}
{"isomer": "N#C[C@@H]1S[C@@H]2c3cccnc3C[C@H]2CCC[C@@H]1OC(F)(F)F", "relative_enthalpy_kcal_per_mol": 1.1}
{"isomer": "N#C[C@@H]1S[C@@H]2c3cccnc3C[C@@H]2CCC[C@@H]1OC(F)(F)F", "relative_enthalpy_kcal_per_mol": 2.8}
{"isomer": "N#C[C@@H]1S[C@@H]2c3cccnc3C[C@@H]2CCC[C@H]1OC(F)(F)F", "relative_enthalpy_kcal_per_mol": 2.5}

C10H12N2O3 (±0.2 kcal/mol):

{"isomer": "NC[C@@H](O)/C=C/c1ccc([N+](=O)[O-])cc1", "relative_enthalpy_kcal_per_mol": 0.0}
{"isomer": "NC[C@@H](O)/C=C\\c1ccc([N+](=O)[O-])cc1", "relative_enthalpy_kcal_per_mol": 2.0}